**Proton affinities (computed, gas phase, 298.15 K, ±2 kJ/mol)**

NCNC(=O)NCF

{"ion_formed": "[NH3+]CNC(=O)NCF", "atom": "N", "proton_affinity_kj_per_mol": 927.1}
{"ion_formed": "NCNC(=[OH+])NCF", "atom": "O", "proton_affinity_kj_per_mol": 919.3}

NCNC(=O)N[N+](=O)[O-]

{"ion_formed": "[NH3+]CNC(=O)N[N+](=O)[O-]", "atom": "N", "proton_affinity_kj_per_mol": 891.3}
{"ion_formed": "NCNC(=[OH+])N[N+](=O)[O-]", "atom": "O", "proton_affinity_kj_per_mol": 858.1}

NCNC(N)=O

{"ion_formed": "NC(=O)NC[NH3+]", "atom": "N", "proton_affinity_kj_per_mol": 934.8}
{"ion_formed": "NCNC(N)=[OH+]", "atom": "O", "proton_affinity_kj_per_mol": 933.3}

NNC(=O)NCF

{"ion_formed": "NNC(=[OH+])NCF", "atom": "O", "proton_affinity_kj_per_mol": 890.4}
{"ion_formed": "[NH3+]NC(=O)NCF", "atom": "N", "proton_affinity_kj_per_mol": 864.9}

NNC(=O)NOc1ccccc1

{"ion_formed": "NNC(=[OH+])NOc1ccccc1", "atom": "O", "proton_affinity_kj_per_mol": 899.4}
{"ion_formed": "[NH3+]NC(=O)NOc1ccccc1", "atom": "N", "proton_affinity_kj_per_mol": 868.1}

Nc1ccc(NC(=O)NCc2ccccc2)cc1

{"ion_formed": "Nc1ccc(NC(=[OH+])NCc2ccccc2)cc1", "atom": "O", "proton_affinity_kj_per_mol": 963.5}
{"ion_formed": "[NH3+]c1ccc(NC(=O)NCc2ccccc2)cc1", "atom": "N", "proton_affinity_kj_per_mol": 911.6}

Nc1ccc(NC(=O)NOc2ccccc2)cc1

{"ion_formed": "Nc1ccc(NC(=[OH+])NOc2ccccc2)cc1", "atom": "O", "proton_affinity_kj_per_mol": 920.5}
{"ion_formed": "[NH3+]c1ccc(NC(=O)NOc2ccccc2)cc1", "atom": "N", "proton_affinity_kj_per_mol": 895.9}

Nc1ccc(NC(=O)N[N+](=O)[O-])cc1

{"ion_formed": "[NH3+]c1ccc(NC(=O)N[N+](=O)[O-])cc1", "atom": "N", "proton_affinity_kj_per_mol": 876.1}
{"ion_formed": "Nc1ccc(NC(=[OH+])N[N+](=O)[O-])cc1", "atom": "O", "proton_affinity_kj_per_mol": 869.4}